Enthalpies of isomers, calculated (gas phase, 298.15 K, ±0.9 kJ/mol)

**C5H9FS**

isomer: relative enthalpy (kJ/mol)
F[C@H]1CCCSC1: 0
FC1CCSCC1: 0
F[C@H]1CCCCS1: 6
FCC1(S)CCC1: 97
FCCSC1CC1: 126

**C7H10O2**

C/C(=C/C(=O)O)C1CC1: 0
C/C(=C\C(=O)O)C1CC1: 3

**C6H12NO4PS**

CP(C)CC(=O)O/N=C/S(C)(=O)=O: 0
CP(C)CC(=O)O/N=C\S(C)(=O)=O: 9

**C8H10O4**

O=C(O)[C@H]1CC[C@H]([C@H]2CO2)C1=O: 0
O=C(O)[C@H]1CC[C@H]([C@@H]2CO2)C1=O: 2
O=C(O)[C@H]1CC[C@@H]([C@H]2CO2)C1=O: 3
O=C(O)[C@H]1CC[C@@H]([C@@H]2CO2)C1=O: 4

**C8H12O2**

O=C[C@H]1CO[C@@H](C2CC2)C1: 0
O=C[C@H]1CO[C@H](C2CC2)C1: 1

**C8H10N6O**

C#Cn1cnnc1NC(=O)[C@H]1C[C@H]1NN: 0
C#Cn1cnnc1NC(=O)[C@H]1C[C@@H]1NN: 1

**C5H5NO4**

O=C[C@H]1C(=O)NC(=O)[C@@H]1O: 0
O=C[C@H]1C(=O)NC(=O)[C@H]1O: 9

**C12H20O2**

C=C[C@@H](C[C@@H](C=C)C(=O)OC)C(C)C: 0
C=C[C@H](C[C@@H](C=C)C(C)C)C(=O)OC: 1